Calculated vibrations (gas phase, harmonic)

CO[C@@]12CCN[C@@H]1CCC[C@@H]2S(=O)(=O)Nc1ccncc1, C14H21N3O3S:

Frequencies (harmonic, cm-1): 31, 45, 59, 66, 122, 147, 150, 151, 174, 184, 198, 219, 254, 268, 282, 301, 312, 323, 333, 355, 379, 389, 453, 473, 501, 513, 539, 541, 555, 604, 616, 622, 673, 699, 735, 748, 774, 794, 829, 844, 846, 876, 877, 885, 923, 929, 949, 972, 978, 985, 1006, 1009, 1022, 1041, 1089, 1090, 1094, 1115, 1121, 1129, 1146, 1149, 1177, 1184, 1190, 1197, 1214, 1223, 1239, 1247, 1249, 1262, 1289, 1296, 1297, 1304, 1325, 1339, 1344, 1352, 1376, 1384, 1390, 1397, 1410, 1438, 1451, 1475, 1477, 1493, 1497, 1501, 1507, 1516, 1525, 1529, 1534, 1624, 1642, 3009, 3011, 3035, 3051, 3055, 3065, 3066, 3070, 3074, 3086, 3093, 3116, 3121, 3125, 3138, 3171, 3178, 3188, 3227, 3574, 3598
Zero-point energy: 9.635 eV
Entropy at 298.15 K (vibrations below 60 cm^-1 counted as 60): 579.6 J/(mol K)
Rotational constants (GHz): 0.487, 0.246, 0.204

CO[C@@]12CCN[C@H]1CCC[C@@H]2S(=O)(=O)Nc1ccncc1, C14H21N3O3S:

Frequencies (harmonic, cm-1): 28, 33, 48, 82, 110, 122, 137, 151, 152, 170, 191, 226, 251, 270, 300, 304, 314, 323, 336, 366, 383, 389, 454, 473, 505, 508, 538, 549, 555, 606, 623, 673, 677, 712, 734, 748, 771, 815, 827, 844, 851, 870, 876, 891, 917, 927, 932, 958, 978, 986, 1006, 1009, 1016, 1070, 1084, 1090, 1092, 1107, 1114, 1129, 1140, 1156, 1176, 1184, 1187, 1194, 1225, 1231, 1238, 1248, 1258, 1272, 1295, 1299, 1305, 1324, 1336, 1341, 1356, 1362, 1377, 1384, 1395, 1398, 1422, 1437, 1473, 1478, 1484, 1487, 1497, 1498, 1504, 1506, 1522, 1526, 1533, 1625, 1642, 3006, 3038, 3041, 3048, 3052, 3057, 3061, 3068, 3076, 3092, 3097, 3100, 3118, 3129, 3134, 3172, 3178, 3188, 3227, 3526, 3599
Zero-point energy: 9.641 eV
Entropy at 298.15 K (vibrations below 60 cm^-1 counted as 60): 581.3 J/(mol K)
Rotational constants (GHz): 0.480, 0.236, 0.204

CO[C@@]12CCN[C@H]1CCC[C@H]2S(=O)(=O)Nc1ccncc1, C14H21N3O3S:

Frequencies (harmonic, cm-1): 25, 51, 58, 70, 100, 138, 145, 156, 167, 181, 215, 240, 252, 266, 274, 303, 304, 316, 329, 356, 390, 407, 429, 458, 474, 501, 528, 535, 558, 602, 612, 623, 673, 688, 743, 757, 787, 798, 826, 844, 852, 873, 881, 905, 920, 945, 948, 952, 975, 991, 1005, 1009, 1030, 1066, 1079, 1089, 1096, 1108, 1113, 1120, 1145, 1161, 1179, 1184, 1188, 1200, 1221, 1229, 1237, 1248, 1249, 1262, 1279, 1293, 1302, 1314, 1325, 1346, 1347, 1360, 1377, 1384, 1392, 1396, 1421, 1438, 1446, 1474, 1478, 1486, 1488, 1494, 1500, 1504, 1521, 1534, 1535, 1626, 1642, 2887, 3013, 3027, 3036, 3047, 3050, 3058, 3077, 3087, 3092, 3100, 3112, 3113, 3140, 3142, 3169, 3173, 3187, 3241, 3544, 3598
Zero-point energy: 9.623 eV
Entropy at 298.15 K (vibrations below 60 cm^-1 counted as 60): 581.3 J/(mol K)
Rotational constants (GHz): 0.418, 0.272, 0.224

Br[C@@H]1CCNC[C@@H](CCOCCC[C@@H]2CCCCCSC2)C1, C18H34BrNOS:

Frequencies (harmonic, cm-1): 9, 11, 25, 28, 49, 64, 73, 96, 117, 134, 141, 177, 189, 201, 206, 212, 229, 234, 238, 265, 280, 291, 302, 305, 337, 357, 393, 397, 428, 453, 462, 482, 508, 518, 528, 598, 623, 644, 705, 716, 735, 751, 768, 790, 814, 831, 833, 838, 857, 872, 882, 896, 910, 928, 941, 955, 975, 977, 1004, 1030, 1033, 1040, 1044, 1057, 1072, 1089, 1090, 1098, 1103, 1118, 1128, 1140, 1143, 1162, 1174, 1180, 1194, 1198, 1208, 1213, 1222, 1238, 1247, 1253, 1260, 1272, 1276, 1284, 1293, 1300, 1318, 1324, 1328, 1331, 1336, 1340, 1346, 1348, 1363, 1363, 1374, 1382, 1391, 1391, 1393, 1402, 1406, 1407, 1416, 1426, 1428, 1444, 1464, 1470, 1482, 1482, 1487, 1490, 1490, 1496, 1497, 1501, 1502, 1511, 1514, 1515, 1519, 1533, 2945, 2972, 2972, 2977, 2997, 3009, 3011, 3013, 3015, 3027, 3033, 3034, 3038, 3044, 3045, 3045, 3050, 3054, 3056, 3059, 3070, 3075, 3078, 3082, 3082, 3083, 3092, 3094, 3099, 3099, 3101, 3126, 3142, 3565
Zero-point energy: 13.832 eV
Entropy at 298.15 K (vibrations below 60 cm^-1 counted as 60): 685.5 J/(mol K)
Rotational constants (GHz): 0.432, 0.057, 0.052

Br[C@@H]1CCNC[C@H](CCOCCC[C@@H]2CCCCCSC2)C1, C18H34BrNOS:

Frequencies (harmonic, cm-1): 9, 10, 20, 28, 48, 73, 86, 89, 105, 115, 129, 153, 165, 178, 183, 199, 222, 230, 248, 263, 284, 300, 317, 336, 338, 368, 387, 421, 428, 453, 458, 468, 482, 503, 520, 568, 616, 662, 706, 715, 740, 772, 780, 795, 802, 810, 837, 845, 847, 878, 902, 908, 929, 935, 941, 957, 973, 984, 1008, 1026, 1034, 1037, 1058, 1062, 1075, 1089, 1091, 1106, 1112, 1125, 1128, 1136, 1143, 1170, 1172, 1184, 1192, 1200, 1204, 1215, 1222, 1244, 1244, 1258, 1260, 1268, 1275, 1280, 1294, 1298, 1312, 1316, 1318, 1327, 1336, 1337, 1350, 1352, 1371, 1375, 1376, 1384, 1390, 1394, 1394, 1398, 1398, 1405, 1406, 1411, 1432, 1456, 1471, 1477, 1478, 1483, 1483, 1484, 1489, 1491, 1496, 1498, 1502, 1508, 1508, 1516, 1523, 1537, 2943, 2963, 2964, 2982, 2993, 3005, 3010, 3011, 3019, 3023, 3028, 3029, 3029, 3037, 3044, 3045, 3046, 3046, 3061, 3062, 3065, 3066, 3070, 3075, 3077, 3078, 3081, 3085, 3092, 3095, 3100, 3107, 3129, 3560
Zero-point energy: 13.820 eV
Entropy at 298.15 K (vibrations below 60 cm^-1 counted as 60): 690.5 J/(mol K)
Rotational constants (GHz): 0.424, 0.054, 0.050

Br[C@@H]1CCNC[C@H](CCOCCC[C@H]2CCCCCSC2)C1, C18H34BrNOS:

Frequencies (harmonic, cm-1): 14, 23, 34, 42, 54, 63, 89, 112, 127, 151, 161, 174, 184, 198, 201, 222, 231, 248, 258, 281, 295, 299, 307, 347, 356, 382, 383, 393, 406, 419, 439, 487, 492, 528, 546, 583, 585, 652, 652, 727, 741, 765, 770, 784, 810, 819, 827, 848, 856, 889, 897, 902, 908, 920, 934, 959, 963, 981, 990, 1011, 1034, 1041, 1046, 1056, 1065, 1080, 1088, 1110, 1116, 1125, 1127, 1138, 1152, 1164, 1164, 1181, 1187, 1193, 1209, 1220, 1236, 1241, 1248, 1256, 1266, 1269, 1275, 1279, 1282, 1302, 1304, 1313, 1318, 1328, 1339, 1341, 1353, 1355, 1370, 1378, 1382, 1386, 1391, 1392, 1394, 1400, 1404, 1410, 1415, 1421, 1438, 1457, 1460, 1466, 1467, 1476, 1480, 1485, 1486, 1486, 1493, 1495, 1504, 1506, 1511, 1514, 1517, 1534, 2972, 2980, 2985, 3004, 3008, 3015, 3018, 3019, 3022, 3028, 3033, 3035, 3035, 3036, 3041, 3043, 3045, 3048, 3051, 3058, 3071, 3073, 3074, 3076, 3078, 3080, 3085, 3086, 3090, 3092, 3095, 3097, 3100, 3538
Zero-point energy: 13.834 eV
Entropy at 298.15 K (vibrations below 60 cm^-1 counted as 60): 671.8 J/(mol K)
Rotational constants (GHz): 0.272, 0.164, 0.137